Reaction energies, calculated (isolated molecules, 298.15 K, machine-learned potential, ±0.5 kcal/mol)

{"reaction": "O=C1CC(Cl)(Br)CN1 + hydrogen chloride, Cl → O=C1CC(Br)CN1 + chlorine, ClCl", "type": "reverse of the chlorination of a saturated carbon", "heat_of_reaction_kcal_per_mol": 26.2}
{"reaction": "O=C1CC(Cl)CN1 + hydrogen bromide, Br → O=C1CC(Br)CN1 + hydrogen chloride, Cl", "type": "reverse of the exchange of bromine for chlorine", "heat_of_reaction_kcal_per_mol": -1.8}
{"reaction": "NC1CNC(=O)C1 + hydrogen bromide, Br → O=C1CC(Br)CN1 + ammonia, N", "type": "reverse of the exchange of bromine for amino", "heat_of_reaction_kcal_per_mol": -3.2}
{"reaction": "O=C1C=CCN1 + hydrogen bromide, Br → O=C1CC(Br)CN1", "type": "reverse of the loss of hydrogen bromide", "heat_of_reaction_kcal_per_mol": -12.9}
{"reaction": "O=C1CC(Br)C(Cl)N1 + hydrogen chloride, Cl → O=C1CC(Br)CN1 + chlorine, ClCl", "type": "reverse of the chlorination of a saturated carbon", "heat_of_reaction_kcal_per_mol": 32.4}
{"reaction": "O=C1CC=CN1 + hydrogen bromide, Br → O=C1CC(Br)CN1", "type": "reverse of the loss of hydrogen bromide", "heat_of_reaction_kcal_per_mol": -13.3}